Isomers (calculated, gas phase, 298.15 K, from a machine-learned potential, ±0.009 eV)

C3H10OSi2

isomer	ΔH relative to the lowest isomer listed (eV)
[SiH3]/C=C/OC[SiH3]	0.000
[SiH3]/C=C\OC[SiH3]	0.112

C7H12FOP

isomer	ΔH relative to the lowest isomer listed (eV)
C=C[C@@H](F)O/C=C/P(C)C	0.000
C=C[C@@H](F)O/C=C\P(C)C	0.080

C8H15NO2S

isomer	ΔH relative to the lowest isomer listed (eV)
C=C[C@@H]1C[C@@H](C)[C@H](S(C)(=O)=O)N1	0.000
C=C[C@@H]1C[C@H](C)[C@@H](S(C)(=O)=O)N1	0.003
C=C[C@@H]1C[C@H](C)[C@H](S(C)(=O)=O)N1	0.047
C=C[C@@H]1C[C@@H](C)[C@@H](S(C)(=O)=O)N1	0.081